**Electron affinities of radicals, computed (gas phase, 298.15 K, ±0.02 eV)**

radical: anion; electron affinity (eV)
[O]CCC1OCCO1: [O-]CCC1OCCO1; 1.992